Computed tautomers (gas phase, 298.15 K, ±0.014 eV):

tautomer A	tautomer B	ΔH (A to B) (eV)	ΔG (A to B) (eV)	B at equilibrium (%)
CC(C)C=C(O)Cl	CC(C)CC(=O)Cl	-0.848	-0.818	>99